Computed conformers of N#C[C@H]1C[C@H](N)C(=O)O1 (isolated molecules, atoms numbered as in the SMILES, hydrogens last, ±0.1 kcal/mol)

| conformer | shape | energy above the lowest (kcal/mol) |
| --- | --- | --- |
| 1 | C4-C5-N6-H14 91° | 0.00 |
| 2 | C4-C5-N6-H14 179° | 0.09 |
| 3 | C4-C5-N6-H14 -168° | 0.87 |
| 4 | C4-C5-N6-H14 -177° | 2.21 |
| 5 | C4-C5-N6-H14 60° | 2.85 |

15
N#C[C@H]1C[C@H](N)C(=O)O1 conformer 1, 0.00 kcal/mol
N 1.3242 -2.2613 2.1131
C 0.9519 -1.9104 1.0767
C 0.4311 -1.4532 -0.2231
C -0.8347 -0.6051 -0.0649
C -0.2421 0.7797 0.1518
N -1.0675 1.8765 -0.3004
C 1.0243 0.7088 -0.6822
O 1.6390 1.6151 -1.1510
O 1.3910 -0.5943 -0.8497
H 0.2948 -2.3159 -0.8686
H -1.3940 -0.6067 -0.9986
H -1.4686 -0.9568 0.7436
H 0.0954 0.8716 1.1931
H -1.6739 2.2047 0.4369
H -0.4709 2.6474 -0.5768

15
N#C[C@H]1C[C@H](N)C(=O)O1 conformer 2, 0.09 kcal/mol
N -0.8464 -2.9941 1.3237
C -0.1383 -2.2644 0.7741
C 0.7242 -1.3225 0.0400
C -0.0883 -0.4438 -0.9143
C -0.5097 0.6932 0.0021
N -0.8363 1.9165 -0.6871
C 0.6703 0.7714 0.9690
O 1.0204 1.6965 1.6325
O 1.3458 -0.4196 0.9624
H 1.5148 -1.8825 -0.4512
H -0.9189 -0.9717 -1.3713
H 0.5694 -0.0635 -1.6964
H -1.3750 0.3826 0.5937
H -1.1145 2.6224 -0.0178
H -0.0175 2.2796 -1.1595

15
N#C[C@H]1C[C@H](N)C(=O)O1 conformer 3, 0.87 kcal/mol
N -3.6622 0.1186 0.7917
C -2.5302 -0.0918 0.6948
C -1.1065 -0.3761 0.5104
C -0.5370 0.1851 -0.7959
C 0.9210 0.3840 -0.4220
N 1.6530 -0.8739 -0.5399
C 0.8381 0.6832 1.0700
O 1.6755 1.1711 1.7637
O -0.3631 0.2625 1.5557
H -0.9440 -1.4511 0.5795
H -0.6821 -0.4983 -1.6284
H -1.0107 1.1383 -1.0235
H 1.3804 1.2314 -0.9326
H 2.5647 -0.7845 -0.1088
H 1.8031 -1.0985 -1.5146

15
N#C[C@H]1C[C@H](N)C(=O)O1 conformer 4, 2.21 kcal/mol
N 3.4991 -0.3032 -1.2156
C 2.3852 -0.0686 -1.0181
C 0.9588 0.1646 -0.7826
C 0.2804 -0.9764 -0.0116
C -0.8087 -0.2434 0.7503
N -2.0594 -0.1883 0.0017
C -0.2026 1.1451 0.9400
O -0.5370 2.0031 1.6961
O 0.8007 1.3352 0.0256
H 0.4804 0.3439 -1.7469
H 0.9975 -1.4177 0.6770
H -0.1100 -1.7474 -0.6695
H -1.0108 -0.6816 1.7232
H -2.7414 0.3538 0.5179
H -1.9321 0.2810 -0.8875